## Bond strengths, calculated (isolated molecules, 298.15 K, machine-learned potential, ±0.5 kcal/mol)

### CN(C)c1cccc(C=O)n1

| bond | radicals formed | bond dissociation enthalpy (kcal/mol) |
| --- | --- | --- |
| C-N | methyl radical, [CH3] + C[N]c1cccc(C=O)n1 | 74.9 |
| C-N | C[N]C + O=Cc1ccc[c]n1 | 97.2 |
| C-C | CN(C)c1ccc[c]n1 + formyl radical, [CH]=O | 93.8 |
| C-H | [CH2]N(C)c1cccc(C=O)n1 + hydrogen atom, [H] | 90.6 |
| C-H | CN(C)c1[c]ccc(C=O)n1 + hydrogen atom, [H] | 111.5 |
| C-H | CN(C)c1c[c]cc(C=O)n1 + hydrogen atom, [H] | 112.0 |
| C-H | CN(C)c1cc[c]c(C=O)n1 + hydrogen atom, [H] | 116.3 |
| C-H | CN(C)c1cccc([C]=O)n1 + hydrogen atom, [H] | 92.9 |

### CN(C)c1cccc(Cl)n1

| bond | radicals formed | bond dissociation enthalpy (kcal/mol) |
| --- | --- | --- |
| C-N | methyl radical, [CH3] + C[N]c1cccc(Cl)n1 | 74.4 |
| C-N | C[N]C + Clc1ccc[c]n1 | 97.9 |
| C-Cl | CN(C)c1ccc[c]n1 + chlorine atom, [Cl] | 93.1 |
| C-H | [CH2]N(C)c1cccc(Cl)n1 + hydrogen atom, [H] | 90.7 |
| C-H | CN(C)c1[c]ccc(Cl)n1 + hydrogen atom, [H] | 112.4 |
| C-H | CN(C)c1c[c]cc(Cl)n1 + hydrogen atom, [H] | 112.2 |
| C-H | CN(C)c1cc[c]c(Cl)n1 + hydrogen atom, [H] | 115.9 |

### CN(C)c1cccc(N)n1

| bond | radicals formed | bond dissociation enthalpy (kcal/mol) |
| --- | --- | --- |
| C-N | methyl radical, [CH3] + C[N]c1cccc(N)n1 | 72.5 |
| C-N | C[N]C + Nc1ccc[c]n1 | 96.0 |
| C-N | CN(C)c1ccc[c]n1 + amino radical, [NH2] | 104.2 |
| C-H | [CH2]N(C)c1cccc(N)n1 + hydrogen atom, [H] | 90.5 |
| C-H | CN(C)c1[c]ccc(N)n1 + hydrogen atom, [H] | 112.7 |
| C-H | CN(C)c1c[c]cc(N)n1 + hydrogen atom, [H] | 111.8 |
| C-H | CN(C)c1cc[c]c(N)n1 + hydrogen atom, [H] | 114.4 |
| N-H | CN(C)c1cccc([NH])n1 + hydrogen atom, [H] | 93.4 |

### CN(C)c1cccc(S)n1

| bond | radicals formed | bond dissociation enthalpy (kcal/mol) |
| --- | --- | --- |
| C-N | methyl radical, [CH3] + C[N]c1cccc(S)n1 | 73.6 |
| C-N | C[N]C + Sc1ccc[c]n1 | 96.9 |
| C-S | CN(C)c1ccc[c]n1 + sulfanyl radical, [SH] | 84.6 |
| C-H | [CH2]N(C)c1cccc(S)n1 + hydrogen atom, [H] | 90.8 |
| C-H | CN(C)c1[c]ccc(S)n1 + hydrogen atom, [H] | 112.2 |
| C-H | CN(C)c1c[c]cc(S)n1 + hydrogen atom, [H] | 111.9 |
| C-H | CN(C)c1cc[c]c(S)n1 + hydrogen atom, [H] | 115.1 |
| S-H | CN(C)c1cccc([S])n1 + hydrogen atom, [H] | 84.7 |

### COC(=O)c1cccc(-c2ccccc2)n1

| bond | radicals formed | bond dissociation enthalpy (kcal/mol) |
| --- | --- | --- |
| C-O | methyl radical, [CH3] + [O]C(=O)c1cccc(-c2ccccc2)n1 | 87.4 |
| C-O | methoxy radical, C[O] + O=[C]c1cccc(-c2ccccc2)n1 | 100.6 |
| C-C | CO[C]=O + [c]1cccc(-c2ccccc2)n1 | 100.1 |
| C-C | COC(=O)c1ccc[c]n1 + phenyl radical, [c]1ccccc1 | 114.5 |
| C-H | [CH2]OC(=O)c1cccc(-c2ccccc2)n1 + hydrogen atom, [H] | 99.1 |
| C-H | COC(=O)c1[c]ccc(-c2ccccc2)n1 + hydrogen atom, [H] | 115.3 |
| C-H | COC(=O)c1c[c]cc(-c2ccccc2)n1 + hydrogen atom, [H] | 112.3 |
| C-H | COC(=O)c1cc[c]c(-c2ccccc2)n1 + hydrogen atom, [H] | 111.8 |
| C-H | COC(=O)c1cccc(-c2[c]cccc2)n1 + hydrogen atom, [H] | 111.3 |
| C-H | COC(=O)c1cccc(-c2c[c]ccc2)n1 + hydrogen atom, [H] | 112.6 |
| C-H | COC(=O)c1cccc(-c2cc[c]cc2)n1 + hydrogen atom, [H] | 112.9 |

### COC(=O)c1cccc(C(=O)OC)n1

| bond | radicals formed | bond dissociation enthalpy (kcal/mol) |
| --- | --- | --- |
| C-O | methyl radical, [CH3] + COC(=O)c1cccc(C([O])=O)n1 | 87.9 |
| C-O | methoxy radical, C[O] + COC(=O)c1cccc([C]=O)n1 | 100.8 |
| C-C | CO[C]=O + COC(=O)c1ccc[c]n1 | 100.2 |
| C-H | [CH2]OC(=O)c1cccc(C(=O)OC)n1 + hydrogen atom, [H] | 99.2 |
| C-H | COC(=O)c1[c]ccc(C(=O)OC)n1 + hydrogen atom, [H] | 115.2 |
| C-H | COC(=O)c1c[c]cc(C(=O)OC)n1 + hydrogen atom, [H] | 112.7 |

### COC(=O)c1cccc(C(C)C)n1

| bond | radicals formed | bond dissociation enthalpy (kcal/mol) |
| --- | --- | --- |
| C-O | methyl radical, [CH3] + CC(C)c1cccc(C([O])=O)n1 | 87.2 |
| C-O | methoxy radical, C[O] + CC(C)c1cccc([C]=O)n1 | 100.5 |
| C-C | CO[C]=O + CC(C)c1ccc[c]n1 | 100.1 |
| C-C | COC(=O)c1ccc[c]n1 + isopropyl radical, C[CH]C | 98.5 |
| C-C | C[CH]c1cccc(C(=O)OC)n1 + methyl radical, [CH3] | 77.4 |
| C-H | [CH2]OC(=O)c1cccc(C(C)C)n1 + hydrogen atom, [H] | 99.0 |
| C-H | COC(=O)c1[c]ccc(C(C)C)n1 + hydrogen atom, [H] | 115.0 |
| C-H | COC(=O)c1c[c]cc(C(C)C)n1 + hydrogen atom, [H] | 112.1 |
| C-H | COC(=O)c1cc[c]c(C(C)C)n1 + hydrogen atom, [H] | 113.0 |
| C-H | COC(=O)c1cccc([C](C)C)n1 + hydrogen atom, [H] | 86.6 |
| C-H | [CH2]C(C)c1cccc(C(=O)OC)n1 + hydrogen atom, [H] | 102.3 |

### COC(=O)c1cccc(C(F)(F)F)n1

| bond | radicals formed | bond dissociation enthalpy (kcal/mol) |
| --- | --- | --- |
| C-O | methyl radical, [CH3] + [O]C(=O)c1cccc(C(F)(F)F)n1 | 88.8 |
| C-O | methoxy radical, C[O] + O=[C]c1cccc(C(F)(F)F)n1 | 101.4 |
| C-C | CO[C]=O + FC(F)(F)c1ccc[c]n1 | 100.6 |
| C-C | COC(=O)c1ccc[c]n1 + F[C](F)F | 103.9 |
| C-F | COC(=O)c1cccc([C](F)F)n1 + fluorine atom, [F] | 119.0 |
| C-H | [CH2]OC(=O)c1cccc(C(F)(F)F)n1 + hydrogen atom, [H] | 99.4 |
| C-H | COC(=O)c1[c]ccc(C(F)(F)F)n1 + hydrogen atom, [H] | 115.6 |
| C-H | COC(=O)c1c[c]cc(C(F)(F)F)n1 + hydrogen atom, [H] | 113.1 |
| C-H | COC(=O)c1cc[c]c(C(F)(F)F)n1 + hydrogen atom, [H] | 114.8 |